Computed geometry (isolated molecules, Å, at the energy minimum):

26
C10H12O4
C -1.4249 -0.1480 -0.0686
H -2.2013 -1.8269 4.0806
H -0.7533 2.0286 -1.4212
C -0.8488 -0.0190 2.6402
H -1.6392 -0.2040 -1.1269
H -0.2245 2.9762 -0.0106
H 1.8860 0.2748 -4.2848
H -0.6265 0.0409 3.6978
H 4.2551 -0.1104 -2.8719
C -0.6893 0.9271 0.4229
O 2.8408 0.3685 -4.2056
C 3.1754 -0.0689 -2.9422
H 0.1564 1.8185 2.1820
H -2.9518 -2.6603 2.7171
C -0.1903 2.0032 -0.4919
O 2.7896 0.8640 -1.9158
O 1.2137 1.8263 -0.7994
C -0.4081 0.9834 1.7870
O 0.6515 0.3915 -2.4535
C -1.8682 -1.1473 0.7902
H -2.4444 -1.9742 0.3956
C -1.5828 -1.1013 2.1537
H 2.7192 -1.0285 -2.7032
C -2.0311 -2.2019 3.0730
H -1.2737 -2.9842 3.1343
C 1.4707 0.9721 -1.7789

Structure: Cc1ccc(COC(=O)OCO)cc1

27
C10H11NO5
C -0.8031 1.3275 -0.2178
H -0.0137 1.9679 0.1506
C 1.6634 -0.6447 1.3239
C -2.4150 0.7681 -1.9389
O 5.7157 -0.7240 1.9910
H -1.0928 2.4544 -2.0156
C -3.0870 1.0800 -3.2457
H 3.8940 -0.5391 0.2142
C -1.4087 1.5941 -1.4396
H -3.5780 -0.9926 -1.5531
H -1.2432 -0.5389 2.5407
H -3.9170 1.7718 -3.0967
H -3.4854 0.1790 -3.7077
H -0.0924 0.7957 2.2901
C -1.1961 0.2231 0.5354
H -2.3915 1.5446 -3.9423
H -2.5132 -1.4687 0.6173
C -2.2008 -0.6069 0.0416
C 3.7995 -1.3760 0.8982
O 1.9883 0.4936 1.1314
C -0.5423 -0.0876 1.8452
O 3.9050 -0.8575 3.1892
N 4.5284 -0.9475 2.1530
O 2.4868 -1.7135 1.1751
H 4.3127 -2.2615 0.5453
O 0.4868 -1.1029 1.6969
C -2.8003 -0.3381 -1.1816

Structure: Cc1ccc(COC(=O)OC[N+](=O)[O-])cc1

26
C9H13NO3
C -0.9001 -0.2231 0.6730
H 2.8170 2.5632 -2.1672
H -3.9925 -3.0069 -0.2808
H -0.5609 -0.0016 1.6849
H -1.7159 0.4571 0.4262
C 0.6765 1.2355 -0.2249
O 0.1878 0.0058 -0.2457
C -1.9872 -2.0888 -0.8067
C 2.2959 2.5818 -1.2153
N 5.2054 1.0698 -0.0254
H -3.2927 -1.2661 1.3629
H -1.3652 -2.5713 -1.5555
C -2.5976 -2.1002 1.2569
C -2.9505 -2.9640 0.0253
C 3.2641 2.8260 -0.0671
H 3.6980 3.8201 -0.1758
O 1.6719 1.3016 -1.1173
C -1.3176 -1.6545 0.5148
H 1.5380 3.3612 -1.2165
O 0.2999 2.1448 0.4701
H -0.4838 -2.3151 0.7550
H -2.5104 -1.2485 -1.2648
H -2.4837 -2.5928 2.2193
H -2.5696 -3.9778 0.1336
C 4.3475 1.8440 -0.0375
H 2.7258 2.7999 0.8785

Structure: N#CCCOC(=O)OCC1CCC1

19
C6H8ClNO3
H 1.7163 -1.4013 -0.1626
O -0.5664 1.5733 -0.2383
C 1.3441 -1.4094 1.9670
H 0.3004 -1.6947 1.8487
C -1.7781 1.4650 -2.3215
H -1.4106 0.4825 -2.5984
H -1.1434 2.2384 -2.7425
O -0.5913 -0.6854 -0.3573
H 1.4256 -0.7166 2.8033
H -2.4928 0.8129 -0.3986
C 2.1369 -2.6019 2.2569
H 2.8917 -0.4636 0.7886
H -2.2844 2.5757 -0.5496
C -1.8800 1.6056 -0.8194
C 1.8475 -0.7430 0.6923
Cl -3.4026 1.6533 -3.0206
N 2.7912 -3.5340 2.4535
O 1.1539 0.4884 0.4705
C -0.0579 0.3548 -0.0722

Structure: N#CCCOC(=O)OCCCl

27
C12H10N2O3
C -0.2771 -1.5691 3.1721
C 1.2543 0.8817 -1.4343
C 0.7498 2.0848 -1.9088
C -0.9091 3.3239 -3.2178
C -0.9168 0.2850 4.6378
O 0.3279 -2.1418 -0.1993
C 0.5265 -1.5765 0.9882
H 2.1857 -1.5187 -0.8765
H -0.8137 -2.2862 3.7847
O -0.3728 -2.0766 1.8376
C -0.3810 2.0837 -2.7257
H -1.9487 -0.2379 2.8991
H 1.2216 3.0208 -1.6486
C -0.4855 -0.3136 -2.5956
C -1.0025 0.8812 -3.0705
H 1.1373 -2.3979 -2.0145
H 2.1178 0.8747 -0.7849
N -0.8979 0.6264 5.7418
H -0.3686 0.5135 2.6365
H -0.9619 -1.2480 -2.8607
C 1.1714 -1.6260 -1.2515
O 1.3697 -0.7601 1.2562
H 0.7649 -1.5257 3.4781
N -1.3384 4.3226 -3.6170
C -0.9210 -0.1904 3.2563
C 0.6429 -0.3227 -1.7752
H -1.8745 0.8927 -3.7075

Structure: N#CCCOC(=O)OCc1ccc(C#N)cc1